**Calculated bond dissociation enthalpies (gas phase, 298.15 K, ±2 kJ/mol)**

**CC(=O)N1CCC(S(C)(=O)=O)C1**

bond	radicals formed	bond dissociation enthalpy (kJ/mol)
C-S	CC(=O)N1C[CH]CC1 + C[S](=O)=O	296.1
C-S	CC(=O)N1CCC([S](=O)=O)C1 + methyl radical, [CH3]	301.2
C-C	methyl radical, [CH3] + CS(=O)(=O)C1CCN([C]=O)C1	371.9
C-H	CC(=O)N1[CH]C(S(C)(=O)=O)CC1 + hydrogen atom, [H]	372.0
C-N	acetyl radical, C[C]=O + CS(=O)(=O)C1CC[N]C1	378.1
C-H	CC(=O)N1[CH]CC(S(C)(=O)=O)C1 + hydrogen atom, [H]	383.5
C-H	CC(=O)N1C[CH]C(S(C)(=O)=O)C1 + hydrogen atom, [H]	411.8
C-H	[CH2]C(=O)N1CCC(S(C)(=O)=O)C1 + hydrogen atom, [H]	413.3
C-H	CC(=O)N1CC[C](S(C)(=O)=O)C1 + hydrogen atom, [H]	414.1
C-H	[CH2]S(=O)(=O)C1CCN(C(C)=O)C1 + hydrogen atom, [H]	436.9

**NCCc1ccc(C(F)(F)F)cc1**

bond	radicals formed	bond dissociation enthalpy (kJ/mol)
C-C	[CH2]N + [CH2]c1ccc(C(F)(F)F)cc1	297.7
C-N	amino radical, [NH2] + [CH2]Cc1ccc(C(F)(F)F)cc1	363.2
C-H	NC[CH]c1ccc(C(F)(F)F)cc1 + hydrogen atom, [H]	373.8
C-H	N[CH]Cc1ccc(C(F)(F)F)cc1 + hydrogen atom, [H]	385.1
N-H	[NH]CCc1ccc(C(F)(F)F)cc1 + hydrogen atom, [H]	419.9
C-C	[CH2]CN + FC(F)(F)c1cc[c]cc1	437.3
C-C	NCCc1cc[c]cc1 + F[C](F)F	464.7
C-H	NCCc1[c]cc(C(F)(F)F)cc1 + hydrogen atom, [H]	473.0
C-H	NCCc1c[c]c(C(F)(F)F)cc1 + hydrogen atom, [H]	476.8
C-F	NCCc1ccc([C](F)F)cc1 + fluorine atom, [F]	500.5